Calculated isomers of C4H10N2S (gas phase, 298.15 K, machine-learned potential, ±0.7 kJ/mol)

isomer        enthalpy above the lowest of these (kJ/mol)
C/N=C(/CN)SC  0.0
C/N=C(\CN)SC  4.9